## Heats of reaction (computed, gas phase, 298.15 K, from a machine-learned potential, ±0.02 eV)

reaction: ΔH (eV), ΔG (eV)
COC(CC(C)C)OC + C ⇌ CCC(C)C + COCOC: 0.307, 0.211
COC(CC(C)C)OC + ClCl ⇌ COC(Cl)(CC(C)C)OC + Cl: -1.472, -1.426
COC(CC(C)C)OC + C ⇌ CCC + CCC(OC)OC: 0.176, 0.091
COC(CC(C)C)OC + ClCl ⇌ COC(OC)C(Cl)C(C)C + Cl: -1.273, -1.240
FC(F)CC(=S)S + ClCl ⇌ FC(F)(Cl)CC(=S)S + Cl: -1.204, -1.155
FC(F)CC(=S)S + C ⇌ CCC(F)F + S=CS: 0.200, 0.112
FC(F)CC(=S)S + ClCl ⇌ FC(F)C(Cl)C(=S)S + Cl: -1.023, -0.985
FC(F)CC(=S)S + C ⇌ CCC(=S)S + FCF: 0.304, 0.220
CNC(=O)CF + ClCl ⇌ O=C(CF)NCCl + Cl: -1.253, -1.212
CNC(=O)CF + C ⇌ CF + CNC(C)=O: 0.209, 0.122
CNC(=O)CF + ClCl ⇌ CNC(=O)C(F)Cl + Cl: -1.168, -1.147
CNC(=O)CF + C ⇌ CCF + CNC=O: 0.303, 0.214
N#CCC(=S)OCF + C ⇌ CC#N + CC(=S)OCF: -0.143, -0.210
N#CCC(=S)OCF + O ⇌ NC(=O)CC(=S)OCF: -0.873, -0.389
N#CCC(=S)OCF + C ⇌ C#N + CCC(=S)OCF: 0.209, 0.186
N#CCC(=S)OCF + ClCl ⇌ N#CCC(=S)OC(F)Cl + Cl: -1.202, -1.171
COC(=O)CCC(=O)O + ClCl ⇌ O=C(O)CCC(=O)OCCl + Cl: -1.231, -1.195
COC(=O)CCC(=O)O + C ⇌ CCCC(=O)OC + O=CO: 0.456, 0.369
COC(=O)CCC(=O)O ⇌ CCC(=O)OC + O=C=O: -0.262, -0.738
COC(=O)CCC(=O)O + C ⇌ CCCC(=O)O + COC=O: 0.444, 0.350
N#CCC1CCO1 + ClCl ⇌ N#CCC1CC(Cl)O1 + Cl: -1.452, -1.416
N#CCC1CCO1 + O ⇌ NC(=O)CC1CCO1: -0.828, -0.318
N#CCC1CCO1 + ClCl ⇌ N#CCC1(Cl)CCO1 + Cl: -1.469, -1.438
N#CCC1CCO1 + C ⇌ CC#N + CC1CCO1: 0.063, 0.013
O=C(O)N1CCN=N1 + ClCl ⇌ O=C(O)N1N=NCC1Cl + Cl: -1.251, -1.214
O=C(O)N1CCN=N1 + CN ⇌ CNC(=O)N1CCN=N1 + O: -0.433, -0.420
O=C(O)N1CCN=N1 + CO ⇌ COC(=O)N1CCN=N1 + O: -0.180, -0.144
O=C(O)N1CCN=N1 + ClCl ⇌ O=C(O)N1CC(Cl)N=N1 + Cl: -1.170, -1.146
O[SiH2]OCS + ClCl ⇌ O[SiH2]OC(S)Cl + Cl: -1.241, -1.210
C=CCC1CC1C=C + Cl ⇌ C=CC1CC1CC(C)Cl: -0.732, -0.264
C=CCC1CC1C=C + C ⇌ C=C + C=CC1CC1CC: 0.271, 0.228
C=CCC1CC1C=C + C=CC=C ⇌ C=CC1CC1CC1CC=CCC1: -1.654, -1.018
C=CCC1CC1C=C + Cl ⇌ C=CC1CC1CCCCl: -0.616, -0.151
C=NC(=O)CCCO ⇌ C=CCC(=O)N=C + O: 0.485, -0.036
C=NC(=O)CCCO + [H][H] ⇌ CNC(=O)CCCO: -1.600, -1.250
C=NC(=O)CCCO + ClCl ⇌ C=NC(=O)CCC(O)Cl + Cl: -1.526, -1.490
C=NC(=O)CCCO + C ⇌ C=NC(=O)CC + CCO: 0.243, 0.109
OB(O)PCCF + C ⇌ CCF + CPB(O)O: 0.109, 0.008
OB(O)PCCF + C ⇌ CCPB(O)O + CF: 0.315, 0.245
OB(O)PCCF + ClCl ⇌ OB(O)PCC(F)Cl + Cl: -1.326, -1.294
OB(O)PCCF + ClCl ⇌ OB(O)PC(Cl)CF + Cl: -1.188, -1.147
Cc1cocc1C=O + OO ⇌ Cc1cocc1C(=O)O + O: -3.797, -3.739
Cc1cocc1C=O + CN ⇌ CN=Cc1cocc1C + O: -0.219, -0.162
Cc1cocc1C=O + C#N ⇌ Cc1cocc1C(O)C#N: -0.403, 0.061
Cc1cocc1C=O + O[N+](=O)[O-] ⇌ Cc1coc([N+](=O)[O-])c1C=O + O: -0.980, -0.926